# Calculated electron affinities of radicals (gas phase, 298.15 K, machine-learned potential, ±1.9 kJ/mol)

radical,anion,electron affinity (kJ/mol)
C=C[CH]C(=O)COO,C=C[CH-]C(=O)COO,234.4
C=CCC(=O)CO[O],C=CCC(=O)CO[O-],190.0